## Acidities (calculated, gas phase, 298.15 K, ±0.5 kcal/mol)

### O=C(C=Cc1ccncc1)CC(F)(F)F

ion formed,atom,deprotonation enthalpy (kcal/mol)
O=C(C=Cc1ccncc1)[CH-]C(F)(F)F,C,338.3

### CC(C)(C)c1ccc2nc(F)[nH]c2c1

ion formed,atom,deprotonation enthalpy (kcal/mol)
CC(C)(C)c1ccc2nc(F)[n-]c2c1,N,331.8

### C=CCC[SiH2]C(N)=O

ion formed,atom,deprotonation enthalpy (kcal/mol)
C=CCC[SiH2]C([NH-])=O,N,352.8

### CC(C)N1CCC(CO)CC1=O

ion formed,atom,deprotonation enthalpy (kcal/mol)
CC(C)N1CCC(C[O-])CC1=O,O,366.8
CC(C)N1CCC(CO)[CH-]C1=O,C,369.2

### CC(=O)CSSCC1CCC1

ion formed,atom,deprotonation enthalpy (kcal/mol)
CC(=O)[CH-]SSCC1CCC1,C,346.8
[CH2-]C(=O)CSSCC1CCC1,C,356.3